## Acidities, computed (isolated molecules, 298.15 K, machine-learned potential, ±1.8 kJ/mol)

### O=CC1NC1Cl

{"ion_formed": "O=C[C-]1NC1Cl", "atom": "C", "deprotonation_enthalpy_kj_per_mol": 1529}

### O=CC1NC1[SiH3]

{"ion_formed": "O=CC1[N-]C1[SiH3]", "atom": "N", "deprotonation_enthalpy_kj_per_mol": 1517}
{"ion_formed": "O=C[C-]1NC1[SiH3]", "atom": "C", "deprotonation_enthalpy_kj_per_mol": 1558}